Bonds broken and formed, computed (gas phase, 298.15 K, bond dissociation enthalpies in kJ/mol, machine-learned potential, ±2 kJ/mol)

COc1c[nH]c(OC)c1 + hydrogen ([H][H]) -> methanol (CO) + COc1cc[nH]c1: ΔH -53.8 kJ/mol
  broken: O-C in COc1c[nH]c(OC)c1 449.0, H-H in hydrogen ([H][H]) 435.4
  formed: O-H in methanol (CO) 438.1, C-H in COc1cc[nH]c1 500.1